Conformers (computed, gas phase, atoms numbered as in the SMILES, hydrogens last, ±0.1 kcal/mol)

Br/C=C\C=N/C1CC1

conformer,shape,ΔE (kcal/mol)
1,C2-C3-C4-N5 -179°; C4-N5-C6-C7 145°,0.00
2,C2-C3-C4-N5 180°; C4-N5-C6-C7 -37°,5.80

Br/C=C\C=N\C1CC1

conformer,shape,ΔE (kcal/mol)
1,C2-C3-C4-N5 -180°; C4-N5-C6-C7 -146°,0.00
2,C2-C3-C4-N5 180°; C4-N5-C6-C7 36°,3.18
3,C2-C3-C4-N5 5°; C4-N5-C6-C7 -146°,4.76

Br/C=C/C=N\[C@H]1CO1

conformer,shape,ΔE (kcal/mol)
1,C2-C3-C4-N5 -178°; C4-N5-C6-C7 -98°,0.00
2,C2-C3-C4-N5 180°; C4-N5-C6-C7 134°,1.51
3,C2-C3-C4-N5 35°; C4-N5-C6-C7 -160°,3.45
4,C2-C3-C4-N5 -26°; C4-N5-C6-C7 -107°,4.67

Br/N=C/C=C\Cc1ccccc1

conformer,shape,ΔE (kcal/mol)
1,N2-C3-C4-C5 180°; C4-C5-C6-C7 117°; C5-C6-C7-C8 121°,0.00
2,N2-C3-C4-C5 -180°; C4-C5-C6-C7 121°; C5-C6-C7-C8 -78°,0.12
3,N2-C3-C4-C5 180°; C4-C5-C6-C7 -62°; C5-C6-C7-C8 141°,1.31
4,N2-C3-C4-C5 179°; C4-C5-C6-C7 79°; C5-C6-C7-C8 48°,1.33

Br/N=C\C=C\Cc1ccccc1

conformer,shape,ΔE (kcal/mol)
1,N2-C3-C4-C5 180°; C4-C5-C6-C7 0°; C5-C6-C7-C8 -89°,0.00
2,N2-C3-C4-C5 -179°; C4-C5-C6-C7 120°; C5-C6-C7-C8 -81°,0.43
3,N2-C3-C4-C5 -41°; C4-C5-C6-C7 -3°; C5-C6-C7-C8 -83°,4.78
4,N2-C3-C4-C5 -46°; C4-C5-C6-C7 -125°; C5-C6-C7-C8 41°,5.06
5,N2-C3-C4-C5 41°; C4-C5-C6-C7 120°; C5-C6-C7-C8 -60°,5.18

Br/N=C/C=C/c1ccccc1

conformer,shape,ΔE (kcal/mol)
1,N2-C3-C4-C5 180°; C4-C5-C6-C7 0°,0.00
2,N2-C3-C4-C5 -13°; C4-C5-C6-C7 177°,3.06